Enthalpies of homolysis (calculated, gas phase, 298.15 K, ±2 kJ/mol):

Cc1ccc(C2C=C2c2ccc(C#N)cc2)cc1

bond	radicals formed	enthalpy of homolysis (kJ/mol)
C-H	Cc1ccc([C]2C=C2c2ccc(C#N)cc2)cc1 + [H]	364
C-H	[CH2]c1ccc(C2C=C2c2ccc(C#N)cc2)cc1 + [H]	373
C-C	Cc1cc[c]cc1 + N#Cc1ccc(C2=C[CH]2)cc1	415
C-C	[CH3] + N#Cc1ccc(C2=CC2c2cc[c]cc2)cc1	433
C-H	Cc1ccc(C2[C]=C2c2ccc(C#N)cc2)cc1 + [H]	444
C-H	Cc1[c]cc(C2C=C2c2ccc(C#N)cc2)cc1 + [H]	470
C-H	Cc1c[c]c(C2C=C2c2ccc(C#N)cc2)cc1 + [H]	471
C-H	Cc1ccc(C2C=C2c2[c]cc(C#N)cc2)cc1 + [H]	478
C-H	Cc1ccc(C2C=C2c2c[c]c(C#N)cc2)cc1 + [H]	479
C-C	Cc1ccc(C2[C]=C2)cc1 + N#Cc1cc[c]cc1	484
C-C	Cc1ccc(C2C=C2c2cc[c]cc2)cc1 + [C]#N	559

CC(=O)C1CCN(C)C(=O)C1

bond	radicals formed	enthalpy of homolysis (kJ/mol)
C-C	C[C]=O + CN1CC[CH]CC1=O	343
C-C	[CH3] + CN1CCC([C]=O)CC1=O	356
C-H	CC(=O)[C]1CCN(C)C(=O)C1 + [H]	371
C-H	CC(=O)C1C[CH]N(C)C(=O)C1 + [H]	381
C-N	CC(=O)C1CC[N]C(=O)C1 + [CH3]	386
C-H	[CH2]N1CCC(C(C)=O)CC1=O + [H]	392
C-H	CC(=O)C1[CH]C(=O)N(C)CC1 + [H]	392
C-H	[CH2]C(=O)C1CCN(C)C(=O)C1 + [H]	402
C-H	CC(=O)C1[CH]CN(C)C(=O)C1 + [H]	418

CCN1CCN(NC(C)=O)CC1

bond	radicals formed	enthalpy of homolysis (kJ/mol)
N-N	CCN1CC[N]CC1 + CC([NH])=O	304
C-N	CCN1CCN([NH])CC1 + C[C]=O	320
C-N	[CH2]C + CC(=O)NN1CC[N]CC1	341
C-C	[CH3] + [CH2]N1CCN(NC(C)=O)CC1	344
N-H	CCN1CCN([N]C(C)=O)CC1 + [H]	354
C-C	CCN1CCN(N[C]=O)CC1 + [CH3]	368
C-H	C[CH]N1CCN(NC(C)=O)CC1 + [H]	388
C-H	CCN1[CH]CN(NC(C)=O)CC1 + [H]	389
C-H	CCN1C[CH]N(NC(C)=O)CC1 + [H]	397
C-H	[CH2]C(=O)NN1CCN(CC)CC1 + [H]	411
C-H	[CH2]CN1CCN(NC(C)=O)CC1 + [H]	423